## Vibrations, computed (isolated molecules, harmonic)

### C1CO[C@H](OC[C@H]2NCC[C@H]3[C@@H]4CC[C@@H]4CC[C@@H]3S2)N1, C15H26N2O2S

Frequencies (harmonic, cm-1): 31, 35, 42, 71, 78, 95, 109, 142, 168, 174, 208, 213, 239, 251, 282, 300, 348, 364, 385, 398, 420, 475, 484, 509, 526, 553, 588, 616, 658, 678, 727, 737, 749, 761, 797, 819, 838, 875, 882, 884, 892, 921, 939, 953, 957, 960, 968, 972, 982, 985, 1014, 1018, 1035, 1067, 1069, 1075, 1082, 1097, 1112, 1130, 1136, 1142, 1147, 1168, 1170, 1178, 1192, 1216, 1217, 1232, 1252, 1256, 1260, 1260, 1265, 1274, 1282, 1287, 1291, 1302, 1316, 1322, 1331, 1340, 1343, 1352, 1366, 1370, 1379, 1383, 1384, 1393, 1401, 1408, 1430, 1463, 1479, 1484, 1494, 1500, 1501, 1507, 1512, 1516, 1526, 1533, 2994, 3005, 3006, 3014, 3031, 3032, 3037, 3051, 3052, 3056, 3057, 3059, 3063, 3070, 3078, 3081, 3082, 3085, 3086, 3104, 3107, 3115, 3124, 3140, 3542, 3543
Zero-point energy: 1076 kJ/mol
Entropy at 298.15 K (vibrations below 60 cm^-1 counted as 60): 579.8 J/(mol K)
Rotational constants (GHz): 0.537, 0.210, 0.178

### C1CO[C@H](OC[C@H]2NCC[C@@H]3[C@@H]4CC[C@@H]4CC[C@@H]3S2)N1, C15H26N2O2S

Frequencies (harmonic, cm-1): 20, 26, 41, 66, 85, 109, 121, 148, 169, 185, 209, 246, 258, 263, 296, 306, 327, 343, 361, 402, 441, 470, 481, 503, 531, 532, 573, 635, 665, 674, 705, 738, 755, 770, 794, 811, 852, 853, 863, 880, 906, 913, 930, 952, 955, 956, 963, 973, 975, 999, 1013, 1027, 1040, 1060, 1067, 1089, 1100, 1110, 1116, 1121, 1132, 1148, 1157, 1164, 1176, 1192, 1198, 1207, 1230, 1236, 1239, 1247, 1251, 1255, 1260, 1268, 1271, 1289, 1303, 1307, 1322, 1325, 1332, 1358, 1366, 1369, 1373, 1376, 1384, 1384, 1392, 1402, 1405, 1410, 1423, 1455, 1485, 1487, 1491, 1491, 1497, 1508, 1517, 1521, 1534, 1543, 2941, 2968, 2984, 3017, 3030, 3031, 3035, 3037, 3044, 3053, 3053, 3062, 3065, 3067, 3071, 3072, 3077, 3084, 3103, 3106, 3107, 3112, 3124, 3128, 3511, 3563
Zero-point energy: 1076 kJ/mol
Entropy at 298.15 K (vibrations below 60 cm^-1 counted as 60): 576.0 J/(mol K)
Rotational constants (GHz): 0.911, 0.141, 0.135